## Electron affinities of radicals (calculated, gas phase, 298.15 K, machine-learned potential, ±0.5 kcal/mol)

{"radical": "CC(C)(C)c1cocc1[NH]", "anion": "CC(C)(C)c1cocc1[NH-]", "electron_affinity_kcal_per_mol": 29.5}
{"radical": "CC(C)c1cocc1C[O]", "anion": "CC(C)c1cocc1C[O-]", "electron_affinity_kcal_per_mol": 51.4}
{"radical": "CC(C)(C)c1cocc1[S]", "anion": "CC(C)(C)c1cocc1[S-]", "electron_affinity_kcal_per_mol": 51.4}
{"radical": "CC(C)c1cocc1C([NH])=O", "anion": "CC(C)c1cocc1C([NH-])=O", "electron_affinity_kcal_per_mol": 69.7}